**Tautomeric equilibria, calculated (isolated molecules, 298.15 K, ±0.014 to 0.03 eV)**

tautomer A: tautomer B; ΔH (A to B) (eV); ΔG (A to B) (eV)
C=CCc1ccnc(O)c1: C=CCc1cc[nH]c(=O)c1; 0.012; 0.007
CC(=O)OCC(N)c1ccc(C)cc1: C=C(O)OCC(N)c1ccc(C)cc1; 1.127; 1.183
CC(=O)OC=C=Cc1ccc(F)cc1: C=C(O)OC=C=Cc1ccc(F)cc1; 1.131; 1.155
CN(N)C(CC(=O)n1ccnc1)C1CCCC1: CN(N)C(C=C(O)n1ccnc1)C1CCCC1; 0.530; 0.595
CC(C)(C)c1cccc2cc(C=O)[nH]c12: CC(C)(C)c1cccc2c1=NC(C=O)C=2; 1.451; 1.426
CC(C)(C)c1cccc2cc(C=O)[nH]c12: CC(C)(C)c1cccc2c1=NC(=CO)C=2; 0.984; 0.994
C#CC(=O)CC=O: C#CC(=O)C=CO; -0.231; -0.160
C#CC(=O)CC=O: C#CC(O)=CC=O; 0.066; 0.107
NC(O)C(=O)OC[N+](=O)[O-]: NC(O)=C(O)OC[N+](=O)[O-]; 0.948; 0.940
NC(O)C(=O)OC[N+](=O)[O-]: NC(=O)C(O)OC[N+](=O)[O-]; -0.338; -0.316
NC(O)C(=O)OC[N+](=O)[O-]: NC(O)=C(O)OC=[N+]([O-])O; 1.537; 1.538
NC(O)C(=O)OC[N+](=O)[O-]: NC(=O)C(O)OC=[N+]([O-])O; 0.259; 0.282
O=[N+]([O-])CNCS: [O-][N+](O)=CNCS; 0.470; 0.444